# Computed conformers (isolated molecules, atoms numbered as in the SMILES, hydrogens last, ±0.1 kcal/mol)

## COO[C@H](C)CC(=O)OC

| conformer | shape | energy above the lowest (kcal/mol) |
| --- | --- | --- |
| 1 | C1-O2-O3-C4 -139°; O2-O3-C4-C5 -170°; O3-C4-C6-C7 -68°; C4-C6-C7-O8 119°; C6-C7-O9-C10 177° | 0.00 |
| 2 | C1-O2-O3-C4 109°; O2-O3-C4-C5 -171°; O3-C4-C6-C7 -172°; C4-C6-C7-O8 14°; C6-C7-O9-C10 -179° | 0.40 |
| 3 | C1-O2-O3-C4 143°; O2-O3-C4-C5 60°; O3-C4-C6-C7 -59°; C4-C6-C7-O8 -58°; C6-C7-O9-C10 -179° | 0.96 |
| 4 | C1-O2-O3-C4 -153°; O2-O3-C4-C5 -169°; O3-C4-C6-C7 57°; C4-C6-C7-O8 77°; C6-C7-O9-C10 178° | 1.03 |
| 5 | C1-O2-O3-C4 -138°; O2-O3-C4-C5 -169°; O3-C4-C6-C7 60°; C4-C6-C7-O8 -93°; C6-C7-O9-C10 -178° | 1.09 |

## COO[C@H](C)CNC(C)=O

| conformer | shape | energy above the lowest (kcal/mol) |
| --- | --- | --- |
| 1 | C1-O2-O3-C4 116°; O2-O3-C4-C5 -174°; O3-C4-C6-N7 56°; C4-C6-N7-C8 99°; C6-N7-C8-C9 -175° | 0.00 |
| 2 | C1-O2-O3-C4 135°; O2-O3-C4-C5 -177°; O3-C4-C6-N7 55°; C4-C6-N7-C8 103°; C6-N7-C8-C9 -177° | 0.06 |
| 3 | C1-O2-O3-C4 -130°; O2-O3-C4-C5 66°; O3-C4-C6-N7 -52°; C4-C6-N7-C8 -81°; C6-N7-C8-C9 172° | 0.44 |
| 4 | C1-O2-O3-C4 -106°; O2-O3-C4-C5 -72°; O3-C4-C6-N7 -65°; C4-C6-N7-C8 -82°; C6-N7-C8-C9 174° | 0.68 |
| 5 | C1-O2-O3-C4 132°; O2-O3-C4-C5 -72°; O3-C4-C6-N7 -62°; C4-C6-N7-C8 -118°; C6-N7-C8-C9 178° | 0.79 |

## COP(=O)(OC)[C@H](C)CC(N)=O

| conformer | shape | energy above the lowest (kcal/mol) |
| --- | --- | --- |
| 1 | C1-O2-P3-O4 35°; O2-P3-O5-C6 -75°; O2-P3-C7-C8 -60°; P3-C7-C9-C10 -95°; C7-C9-C10-N11 69°; hydrogen bond N11-H···O4 1.92 Å | 0.00 |
| 2 | C1-O2-P3-O4 -45°; O2-P3-O5-C6 -164°; O2-P3-C7-C8 68°; P3-C7-C9-C10 -74°; C7-C9-C10-N11 145° | 0.56 |
| 3 | C1-O2-P3-O4 48°; O2-P3-O5-C6 163°; O2-P3-C7-C8 33°; P3-C7-C9-C10 65°; C7-C9-C10-N11 -92°; hydrogen bond N11-H···O4 2.15 Å | 0.66 |
| 4 | C1-O2-P3-O4 173°; O2-P3-O5-C6 83°; O2-P3-C7-C8 -52°; P3-C7-C9-C10 91°; C7-C9-C10-N11 -69°; hydrogen bond N11-H···O4 1.91 Å | 1.47 |
| 5 | C1-O2-P3-O4 -46°; O2-P3-O5-C6 -162°; O2-P3-C7-C8 76°; P3-C7-C9-C10 -165°; C7-C9-C10-N11 -149° | 1.65 |

## COP(=O)(OC)[C@H](C)CO

| conformer | shape | energy above the lowest (kcal/mol) |
| --- | --- | --- |
| 1 | C1-O2-P3-O4 46°; O2-P3-O5-C6 161°; O2-P3-C7-C8 40°; P3-C7-C9-O10 -66°; C7-C9-O10-H23 56°; hydrogen bond O10-H···O4 1.99 Å | 0.00 |
| 2 | C1-O2-P3-O4 -24°; O2-P3-O5-C6 70°; O2-P3-C7-C8 41°; P3-C7-C9-O10 -67°; C7-C9-O10-H23 53°; hydrogen bond O10-H···O4 1.98 Å | 0.39 |
| 3 | C1-O2-P3-O4 -47°; O2-P3-O5-C6 -156°; O2-P3-C7-C8 79°; P3-C7-C9-O10 75°; C7-C9-O10-H23 -57° | 2.38 |
| 4 | C1-O2-P3-O4 -17°; O2-P3-O5-C6 73°; O2-P3-C7-C8 -73°; P3-C7-C9-O10 -76°; C7-C9-O10-H23 54° | 2.53 |
| 5 | C1-O2-P3-O4 178°; O2-P3-O5-C6 80°; O2-P3-C7-C8 -70°; P3-C7-C9-O10 -76°; C7-C9-O10-H23 55° | 4.07 |

## COP(=O)(OC)O[C@H](C)CN(C)C

| conformer | shape | energy above the lowest (kcal/mol) |
| --- | --- | --- |
| 1 | C1-O2-P3-O4 -53°; O2-P3-O5-C6 -53°; O2-P3-O7-C8 -146°; P3-O7-C8-C9 -116°; O7-C8-C10-N11 -60° | 0.00 |
| 2 | C1-O2-P3-O4 -11°; O2-P3-O5-C6 -175°; O2-P3-O7-C8 -114°; P3-O7-C8-C9 -145°; O7-C8-C10-N11 -65° | 0.11 |
| 3 | C1-O2-P3-O4 5°; O2-P3-O5-C6 -179°; O2-P3-O7-C8 -108°; P3-O7-C8-C9 -155°; O7-C8-C10-N11 -66° | 0.24 |
| 4 | C1-O2-P3-O4 -178°; O2-P3-O5-C6 176°; O2-P3-O7-C8 -89°; P3-O7-C8-C9 -103°; O7-C8-C10-N11 -61° | 0.41 |
| 5 | C1-O2-P3-O4 -178°; O2-P3-O5-C6 178°; O2-P3-O7-C8 -99°; P3-O7-C8-C9 -155°; O7-C8-C10-N11 -175° | 1.70 |